# Molecules in contact (computed, gas phase, best geometry found, against the relaxed molecules far apart, from a machine-learned potential, ±0.1 kcal/mol)

pair                                        binding energy (kcal/mol)  closest contact
CC1CCC1 with ClC(Cl)Cl (chloroform)         3.2                        H···H 2.28 Å
C[P@@H][C@@H]1CO1 with FC(F)F (fluoroform)  4.5                        O···H 2.37 Å